A relaxed molecule, computed positions (pm). Atoms in the order of the SMILES, hydrogens last

C=CN(C)CC(C)=O

Bonds of each atom but hydrogen, with their lengths:
C1: C2 134.1, H9 108.0, H10 107.8
C2: C1 134.1, N3 138.7, H11 108.3
N3: C2 138.7, C4 145.2, C5 144.3
C4: N3 145.2, H12 108.8, H13 108.8, H14 109.6
C5: N3 144.3, C6 152.4, H15 109.3, H16 109.5
C6: C5 152.4, C7 150.2, O8 121.0
C7: C6 150.2, H17 108.5, H18 108.9, H19 109.0
O8: C6 121.0

Double bonds: C1=C2, C6=O8

{"atoms": ["C", "C", "N", "C", "C", "C", "C", "O", "H", "H", "H", "H", "H", "H", "H", "H", "H", "H", "H"],
 "positions": [[-131.5, 18.5, 170.0], [-132.0, 62.3, 43.3], [-24.7, 63.6, -44.6], [-25.2, 170.4, -142.9], [104.5, 33.7, 12.4], [124.1, -113.2, 48.1], [50.9, -215.2, -34.3], [200.0, -143.3, 137.4], [-42.7, -16.8, 220.3], [-224.3, 16.7, 224.9], [-224.2, 97.4, -1.4], [41.4, 144.5, -225.0], [-125.7, 182.1, -182.8], [6.9, 266.4, -100.8], [180.6, 56.4, -62.7], [126.7, 93.4, 101.5], [86.5, -314.5, -8.8], [64.7, -195.4, -140.5], [-55.9, -207.1, -14.1]]}